# Electron affinities of radicals (calculated, isolated molecules, 298.15 K, ±0.019 eV)

radical,anion,electron affinity (eV)
CC[C](O)C(N)=O,CC[C-](O)C(N)=O,0.989
CCC([O])C(N)=O,CCC([O-])C(N)=O,2.611
CCC(O)C([NH])=O,CCC(O)C([NH-])=O,3.322
[C]#CCC(N)CC(N)=O,[C-]#CCC(N)CC(N)=O,3.393
C#CCC(N)[CH]C(N)=O,C#CCC(N)[CH-]C(N)=O,1.783
C#CCC(N)CC([NH])=O,C#CCC(N)CC([NH-])=O,3.146
[C]#CC=CCOC,[C-]#CC=CCOC,3.226
CCCC[C](C)C#N,CCCC[C-](C)C#N,1.202
CC(C)(O)C[S],CC(C)(O)C[S-],2.440
N=C([O])CB(O)O,N=C([O-])CB(O)O,3.396
N=C(O)CB([O])O,N=C(O)CB([O-])O,4.029